Conformers (computed, gas phase, atoms numbered as in the SMILES, hydrogens last, from a machine-learned potential, ±0.1 kcal/mol)

O=C(O)/C=C/[C@@H]1C[C@@H]1c1ccc(Cl)cc1

conformer: shape, energy above the lowest (kcal/mol)
- 1: O1-C2-O3-H16 0°; O1-C2-C4-C5 -1°; C4-C5-C6-C7 -147°; C7-C8-C9-C10 39°, 0.00
- 2: O1-C2-O3-H16 0°; O1-C2-C4-C5 -1°; C4-C5-C6-C7 -147°; C7-C8-C9-C10 43°, 0.02
- 3: O1-C2-O3-H16 0°; O1-C2-C4-C5 179°; C4-C5-C6-C7 -147°; C7-C8-C9-C10 41°, 0.16
- 4: O1-C2-O3-H16 0°; O1-C2-C4-C5 0°; C4-C5-C6-C7 11°; C7-C8-C9-C10 -148°, 1.37

O=C(O)/C=C/[C@@H]1C[C@H]1c1ccc(Cl)cc1

- 1: O1-C2-O3-H16 0°; O1-C2-C4-C5 0°; C4-C5-C6-C7 -146°; C7-C8-C9-C10 -30°, 0.00
- 2: O1-C2-O3-H16 0°; O1-C2-C4-C5 -179°; C4-C5-C6-C7 -146°; C7-C8-C9-C10 -33°, 0.43
- 3: O1-C2-O3-H16 0°; O1-C2-C4-C5 0°; C4-C5-C6-C7 24°; C7-C8-C9-C10 132°, 1.68
- 4: O1-C2-O3-H16 0°; O1-C2-C4-C5 -179°; C4-C5-C6-C7 1°; C7-C8-C9-C10 -47°, 2.07

O=C(O)/C=C\[C@@H]1C[C@@H]1c1ccc(Cl)cc1

- 1: O1-C2-O3-H16 0°; O1-C2-C4-C5 1°; C4-C5-C6-C7 -149°; C7-C8-C9-C10 36°, 0.00
- 2: O1-C2-O3-H16 0°; O1-C2-C4-C5 177°; C4-C5-C6-C7 -148°; C7-C8-C9-C10 36°, 1.60

O=C(O)/C=C\[C@@H]1C[C@H]1c1ccc(Cl)cc1

- 1: O1-C2-O3-H16 0°; O1-C2-C4-C5 2°; C4-C5-C6-C7 -150°; C7-C8-C9-C10 33°, 0.00
- 2: O1-C2-O3-H16 0°; O1-C2-C4-C5 -8°; C4-C5-C6-C7 -160°; C7-C8-C9-C10 105°, 0.41
- 3: O1-C2-O3-H16 -1°; O1-C2-C4-C5 174°; C4-C5-C6-C7 -154°; C7-C8-C9-C10 117°, 2.17

FC(F)C=C=Cc1ccc(Cl)cc1

- 1: F1-C2-C4-C5 -123°; C5-C6-C7-C8 0°, 0.00
- 2: F1-C2-C4-C5 126°; C5-C6-C7-C8 -178°, 1.26

N#C[C@@H]1CN1C(=O)O

- 1: C4-N5-C6-O7 112°; N5-C6-O8-H12 -176°, 0.00
- 2: C4-N5-C6-O7 40°; N5-C6-O8-H12 -179°, 0.08
- 3: C4-N5-C6-O7 -129°; N5-C6-O8-H12 176°, 1.13
- 4: C4-N5-C6-O7 34°; N5-C6-O8-H12 -1°, 2.66
- 5: C4-N5-C6-O7 25°; N5-C6-O8-H12 -4°, 3.79